Isomers, calculated (isolated molecules, 298.15 K)

**C17H23N3O2 (±0.3 kcal/mol)**

{"isomer": "COCN(C[C@H](C)/N=C/c1ccccc1)c1[nH]ccc1OC", "delta_h_relative_to_the_lowest_isomer_listed_kcal_per_mol": 0.0}
{"isomer": "COCN(C[C@H](C)/N=C\\c1ccccc1)c1[nH]ccc1OC", "delta_h_relative_to_the_lowest_isomer_listed_kcal_per_mol": 4.8}

**C6H9NOS (±0.19 kcal/mol)**

{"isomer": "C=C[C@H](CC#N)[S@](C)=O", "delta_h_relative_to_the_lowest_isomer_listed_kcal_per_mol": 0.0}
{"isomer": "C=C[C@H](CC#N)[S@@](C)=O", "delta_h_relative_to_the_lowest_isomer_listed_kcal_per_mol": 0.2}

**C11H11N3 (±0.6 kcal/mol)**

{"isomer": "CN(c1ccccc1)c1ccncn1", "delta_h_relative_to_the_lowest_isomer_listed_kcal_per_mol": 17.1}
{"isomer": "Nc1nccc(Cc2ccccc2)n1", "delta_h_relative_to_the_lowest_isomer_listed_kcal_per_mol": 0.0}
{"isomer": "c1ccc(NCc2cnccn2)cc1", "delta_h_relative_to_the_lowest_isomer_listed_kcal_per_mol": 23.7}
{"isomer": "c1cncc(CCc2ccncn2)c1", "delta_h_relative_to_the_lowest_isomer_listed_kcal_per_mol": 16.9}
{"isomer": "c1nnc2ccc3c(c2n1)CCCC3", "delta_h_relative_to_the_lowest_isomer_listed_kcal_per_mol": 26.8}
{"isomer": "Nc1ccc(Cc2ccccc2)nn1", "delta_h_relative_to_the_lowest_isomer_listed_kcal_per_mol": 27.6}
{"isomer": "Nc1ncc(Cc2ccccc2)cn1", "delta_h_relative_to_the_lowest_isomer_listed_kcal_per_mol": 3.3}
{"isomer": "Nc1ccnc(Cc2ccccc2)n1", "delta_h_relative_to_the_lowest_isomer_listed_kcal_per_mol": 1.3}
{"isomer": "NCc1ccc(-c2ccccc2)nn1", "delta_h_relative_to_the_lowest_isomer_listed_kcal_per_mol": 35.3}
{"isomer": "c1ncc2cnc3c(c2n1)CCCC3", "delta_h_relative_to_the_lowest_isomer_listed_kcal_per_mol": 4.7}
{"isomer": "NCc1nccc(-c2ccccc2)n1", "delta_h_relative_to_the_lowest_isomer_listed_kcal_per_mol": 11.5}
{"isomer": "C(=C\\c1ccccc1)/Cc1cnn[nH]1", "delta_h_relative_to_the_lowest_isomer_listed_kcal_per_mol": 45.0}

**C16H27NO2 (±0.3 kcal/mol)**

{"isomer": "C=C[C@H]1CCCN[C@]1(O)C(=O)C1(C(C)(C)C)CCC1", "delta_h_relative_to_the_lowest_isomer_listed_kcal_per_mol": 0.0}
{"isomer": "C=C[C@H]1CCCN[C@@]1(O)C(=O)C1(C(C)(C)C)CCC1", "delta_h_relative_to_the_lowest_isomer_listed_kcal_per_mol": 0.7}

**C7H13NO4S (±0.2 kcal/mol)**

{"isomer": "CS(=O)(=O)[C@H]1CCC[C@H](C(=O)O)N1", "delta_h_relative_to_the_lowest_isomer_listed_kcal_per_mol": 1.0}
{"isomer": "CS(=O)(=O)[C@H]1CCC[C@@H](C(=O)O)N1", "delta_h_relative_to_the_lowest_isomer_listed_kcal_per_mol": 0.0}

**C15H29NSi (±0.3 kcal/mol)**

{"isomer": "C[Si](C)(C)[C@H]1CCCCC[C@@H]1/N=C\\C1CCC1", "delta_h_relative_to_the_lowest_isomer_listed_kcal_per_mol": 3.5}
{"isomer": "C[Si](C)(C)[C@H]1CCCCC[C@@H]1/N=C/C1CCC1", "delta_h_relative_to_the_lowest_isomer_listed_kcal_per_mol": 0.0}
{"isomer": "C[Si](C)(C)[C@H]1CCCCC[C@H]1/N=C\\C1CCC1", "delta_h_relative_to_the_lowest_isomer_listed_kcal_per_mol": 3.9}
{"isomer": "C[Si](C)(C)[C@H]1CCCCC[C@H]1/N=C/C1CCC1", "delta_h_relative_to_the_lowest_isomer_listed_kcal_per_mol": 0.4}